## Computed reaction enthalpies from bond strengths (gas phase, 298.15 K, bond dissociation enthalpies in kJ/mol, machine-learned potential, ±2 kJ/mol)

COCCC(C#N)CCl + hydrogen sulfide (S) -> COCS + CC(C#N)CCl: ΔH 19.0 kJ/mol
  broken: C-C in COCCC(C#N)CCl 373.9, S-H in hydrogen sulfide (S) 380.5
  formed: C-S in COCS 302.8, C-H in CC(C#N)CCl 432.6

CC(C)CCC(C)c1ccccc1 + chlorine (ClCl) -> chloromethane (CCl) + CC(C)CCC(Cl)c1ccccc1: ΔH -90.3 kJ/mol
  broken: C-C in CC(C)CCC(C)c1ccccc1 323.5, Cl-Cl in chlorine (ClCl) 242.0
  formed: C-Cl in chloromethane (CCl) 349.7, C-Cl in CC(C)CCC(Cl)c1ccccc1 306.1